**Heart of single atoms of C, H, N and O, C5H5N5O5, computed**

Start (Å):
C (0.06, 1.31, -0.03); N (0.54, 2.39, 0.05); O (1.67, 3.11, 0.06); H (2.85, 2.96, 0.05); C (3.91, 2.13, -0.06); N (4.25, 0.99, 0.08); O (3.83, -0.20, 0.09); H (2.99, -1.26, -0.08); C (2.11, -2.12, 0.03); N (1.15, -2.94, 0.04); O (0.32, -3.96, -0.07); H (-1.19, -2.93, -0.05); C (-2.18, -2.20, 0.07); N (-3.02, -1.18, 0.02); O (-3.72, -0.39, 0.02); H (-4.15, 0.86, 0.04); C (-3.78, 2.12, -0.05); N (-2.91, 3.04, 0.01); O (-1.58, 3.06, 0.03); H (-0.48, 2.44, -0.02)

Relaxed: 5 CHNO
Energy released: 12.7 eV, ±2%

* * *

**Pair of linked rings of single atoms of Br and K, K12Br12**

Start (Å):
Br 5.56 -0.08 -0.03
K 4.54 2.69 0.03
Br 2.41 4.45 -0.09
K 0.15 5.31 -0.03
Br -2.77 4.72 -0.06
K -4.50 2.61 0.11
Br -5.18 0.01 0.01
K -4.59 -2.65 -0.04
Br -2.74 -4.78 -0.04
K -0.01 -5.33 -0.00
Br 2.50 -4.57 -0.05
K 4.55 -2.68 -0.03
Br 11.12 0.03 -0.01
K 10.10 -0.09 2.71
Br 8.11 -0.01 4.51
K 5.62 0.04 5.28
Br 2.78 -0.08 4.83
K 1.02 0.03 2.64
Br 0.33 0.04 0.16
K 0.98 -0.01 -2.73
Br 2.85 0.05 -4.84
K 5.53 0.03 -5.32
Br 8.23 0.04 -4.52
K 10.12 -0.10 -2.69

Relaxed: K12Br12
Energy released: 772 kJ/mol, ±2%

* * *

**Pair of linked rings of single atoms of N, N24**

Start (Å):
N 2.48 0.01 0.02
N 2.02 1.14 -0.03
N 1.10 1.96 0.06
N -0.01 2.36 0.07
N -1.20 2.00 0.10
N -1.95 1.08 -0.01
N -2.19 -0.05 0.04
N -2.11 -1.17 0.09
N -1.23 -2.17 0.07
N -0.06 -2.27 -0.00
N 1.16 -2.02 0.04
N 2.08 -1.21 0.09
N 4.93 -0.04 0.01
N 4.58 0.13 1.28
N 3.62 -0.00 1.96
N 2.46 -0.05 2.34
N 1.21 0.04 2.06
N 0.37 0.01 1.26
N 0.18 0.05 -0.02
N 0.31 -0.14 -1.08
N 1.32 0.01 -2.10
N 2.51 -0.07 -2.32
N 3.66 0.05 -1.98
N 4.56 0.05 -1.16

Relaxed: N6, 2 N3 and 6 N2 (nitrogen)
Energy released: 4769 kJ/mol, ±2%

Relaxed positions (Å):
N 3.09 -1.18 -0.61
N 2.62 2.11 -1.27
N 1.88 2.74 -0.60
N 1.14 3.35 0.08
N -2.07 2.45 0.55
N -2.47 3.44 0.29
N -2.55 -0.97 1.13
N -3.63 -1.01 1.32
N -0.51 -3.65 0.68
N 0.36 -3.10 0.30
N 3.25 -2.39 1.43
N 3.24 -1.81 0.46
N 4.35 -0.56 -0.93
N 4.17 0.77 2.39
N 3.62 1.51 1.80
N 0.90 -1.47 3.80
N 1.49 -0.60 4.08
N 0.78 0.09 0.91
N 0.19 0.13 -0.11
N -0.40 0.17 -1.13
N 0.44 -0.04 -4.60
N 1.22 -0.25 -3.86
N 4.39 0.20 -3.18
N 4.30 -0.20 -2.13

Heated to 2200 K, 1.5 ps at each temperature: 12 N2 (nitrogen)